# Isomers (calculated, gas phase, 298.15 K)

## C6H9NO3 (±0.2 kcal/mol)

isomer: ΔH relative to the lowest isomer listed (kcal/mol)
NC(=O)C/C(O)=C/[C@H]1CO1: 0.0
NC(=O)C/C(O)=C\[C@H]1CO1: 1.9

## C6H12ClNO (±0.4 kcal/mol)

CCC[C@H](Cl)NC(C)=O: 0.0
CC(C)CC(=O)NCCl: 1.7
CC(C)CNC(=O)CCl: 2.4

## C9H19NO2Si (±0.6 kcal/mol)

CN(C)/C(O)=C/C(=O)C[Si](C)(C)C: 0.0
CC(=O)CCN(C=O)C[Si](C)(C)C: 2.4
CN(C)C(=O)CCC(=O)[Si](C)(C)C: 7.0
CC(=O)CCC(=N)OC[Si](C)(C)C: 11.6
CN(/C=C/CC(=O)O)C[Si](C)(C)C: 13.7
CO/C(CC(C)=O)=N/C[Si](C)(C)C: 17.9
CN(C)C(=O)/C=C\[C@H](O)[Si](C)(C)C: 18.4
COC(=O)CN(C)/C=C/[Si](C)(C)C: 18.7
CN(C)COC(=O)/C=C/[Si](C)(C)C: 18.8
CC(=O)O/C=C/N(C)C[Si](C)(C)C: 23.8
CC(C)CC(=O)O/N=C/[Si](C)(C)C: 33.7
C[Si](C)(C)[C@H]1O[C@H]2C[C@H]2CN1CO: 46.2

## C7H9N3 (±0.5 kcal/mol)

C=Cc1ccc(N)c(N)n1: 0.0
CC(C)c1c[nH]c(C#N)n1: 2.8
c1cnc2c(n1)CCNC2: 7.4
C=Cc1nccc(CN)n1: 13.3
C#Cc1cc(N(C)C)n[nH]1: 58.6